## Electron affinities of radicals (calculated, gas phase, 298.15 K, from a machine-learned potential, ±0.6 kcal/mol)

radical: anion, electron affinity (kcal/mol)
COc1ccc(CC(=N[O])c2ccco2)cc1: COc1ccc(CC(=N[O-])c2ccco2)cc1, 47.4